A relaxed molecule: calculated positions (Å); atoms in the order of the SMILES, hydrogens last

atom  x (Å)   y (Å)   z (Å)
C1    5.481   -0.041  -0.981
O2    4.494   0.732   -0.329
C3    3.202   0.338   -0.489
C4    2.247   1.106   0.182
C5    0.907   0.784   0.084
C6    0.480   -0.308  -0.680
C7    -0.978  -0.652  -0.766
C8    -1.907  0.428   -1.328
C9    -3.289  0.079   -0.764
C10   -3.012  -0.395  0.659
C11   -2.967  0.745   1.676
C12   -2.992  0.335   3.119
O13   -2.892  1.899   1.318
C14   -1.597  -0.995  0.591
O15   -1.071  -1.623  1.473
C16   1.440   -1.060  -1.339
C17   2.799   -0.749  -1.255
H18   5.466   -1.076  -0.634
H19   6.434   0.413   -0.726
H20   5.348   -0.020  -2.065
H21   2.581   1.944   0.775
H22   0.181   1.389   0.615
H23   -1.093  -1.565  -1.362
H24   -1.602  1.405   -0.954
H25   -1.888  0.460   -2.415
H26   -3.737  -0.734  -1.337
H27   -3.966  0.930   -0.783
H28   -3.691  -1.161  1.033
H29   -2.250  -0.444  3.293
H30   -2.809  1.197   3.752
H31   -3.968  -0.092  3.350
H32   1.136   -1.913  -1.933
H33   3.515   -1.359  -1.784

SMILES: COc1ccc([C@@H]2CC[C@H](C(C)=O)C2=O)cc1